Reaction enthalpies from bond strengths (calculated, gas phase, 298.15 K, bond dissociation enthalpies in kJ/mol, from a machine-learned potential, ±2 kJ/mol)

CC(=O)CN(C)C(C)=O + water, O → methanol, CO + CC(=O)CN(C)C=O
Broken: C-C in CC(=O)CN(C)C(C)=O 367.0, O-H in water, O 496.4
Formed: C-O in methanol, CO 384.1, C-H in CC(=O)CN(C)C=O 398.5
ΔH = 863.4 - 782.6 = 80.8 kJ/mol